## Calculated effects of one substituent (gas phase, 298.15 K, machine-learned potential, ±2 kJ/mol)

### Bond dissociation enthalpy

substituent: molecule, product, bond dissociation enthalpy (kJ/mol)
- 4-pyridyl: O=C(Cc1ccncc1)CC(O)S, [O]C(S)CC(=O)Cc1ccncc1 + [H], 438
- hydroxy: O=C(CO)CC(O)S, [O]C(S)CC(=O)CO + [H], 438
- H: CC(=O)CC(O)S, CC(=O)CC([O])S + [H], 440
- bromo: O=C(CBr)CC(O)S, [O]C(S)CC(=O)CBr + [H], 441
- methoxy: COCC(=O)CC(O)S, COCC(=O)CC([O])S + [H], 446
- methoxymethyl: COCCC(=O)CC(O)S, COCCC(=O)CC([O])S + [H], 447

- H: Oc1cccnc1, Oc1[c]nccc1 + [H], 444
- isopropyl: CC(C)c1cncc(O)c1, CC(C)c1cn[c]c(O)c1 + [H], 444
- vinyl: C=Cc1cncc(O)c1, C=Cc1cn[c]c(O)c1 + [H], 445
- methoxycarbonyl: COC(=O)c1cncc(O)c1, COC(=O)c1cn[c]c(O)c1 + [H], 445
- trifluoromethyl: Oc1cncc(C(F)(F)F)c1, Oc1[c]ncc(C(F)(F)F)c1 + [H], 445
- acetoxy: CC(=O)Oc1cncc(O)c1, CC(=O)Oc1cn[c]c(O)c1 + [H], 447
- chloro: Oc1cncc(Cl)c1, Oc1[c]ncc(Cl)c1 + [H], 448
- hydroxy: Oc1cncc(O)c1, Oc1[c]ncc(O)c1 + [H], 449

### Condensation of the acid with methylamine with CN

substituent: molecule, product, reaction enthalpy (kJ/mol)
- trifluoromethoxy: CC(C)(C)N(OC(F)(F)F)C(=O)O, CNC(=O)N(OC(F)(F)F)C(C)(C)C + O, -40
- phenyl: CC(C)(C)N(C(=O)O)c1ccccc1, CNC(=O)N(c1ccccc1)C(C)(C)C + O, -22
- 4-fluorophenyl: CC(C)(C)N(C(=O)O)c1ccc(F)cc1, CNC(=O)N(c1ccc(F)cc1)C(C)(C)C + O, -22
- propargyl: C#CCN(C(=O)O)C(C)(C)C, C#CCN(C(=O)NC)C(C)(C)C + O, -14
- cyanomethyl: CC(C)(C)N(CC#N)C(=O)O, CNC(=O)N(CC#N)C(C)(C)C + O, -13
- silyl: CC(C)(C)N([SiH3])C(=O)O, CNC(=O)N([SiH3])C(C)(C)C + O, -12
- H: CC(C)(C)NC(=O)O, CNC(=O)NC(C)(C)C + O, -12
- ethyl: CCN(C(=O)O)C(C)(C)C, CCN(C(=O)NC)C(C)(C)C + O, -7